Computed weakest bonds of unstable molecules (isolated molecules, 298.15 K, ±2 kJ/mol)

molecule	weakest bond	bond dissociation enthalpy (kJ/mol)
O=[N+]([O-])NC=CBr	N-N	141
O=C(O)N1CCN([N+](=O)[O-])CC1	N-N	198
CS(=O)(=O)C=CC=N[N+](=O)[O-]	N-N	149
O=C(O)N(CO)[N+](=O)[O-]	N-N	192